## Computed tautomeric equilibria (isolated molecules, 298.15 K, machine-learned potential, ±0.011 eV)

| tautomer A | tautomer B | ΔH (A to B) (eV) | ΔG (A to B) (eV) |
| --- | --- | --- | --- |
| CC(=O)c1nc(C#N)co1 | C=C(O)c1nc(C#N)co1 | 0.308 | 0.348 |
| CC(N)=CCl | CC(=N)CCl | -0.009 | -0.022 |
| CC(N)=CCl | C=C(N)CCl | 0.125 | 0.129 |